Calculated bond dissociation enthalpies (gas phase, 298.15 K, some bonds left out, from a machine-learned potential, ±0.5 kcal/mol):

**C=CCOC(C#N)C=C**

bond: radicals formed; bond dissociation enthalpy (kcal/mol)
- C-C: [CH]=C + [CH2]OC(C#N)C=C; 99.3
- C-O: [CH2]C=C + C=CC([O])C#N; 74.0
- C-O: C=CC[O] + C=C[CH]C#N; 64.9
- C-C: C=C[CH]OCC=C + [C]#N; 98.7
- C-C: C=CCO[CH]C#N + [CH]=C; 89.3
- C-H: [CH]=CCOC(C#N)C=C + [H]; 112.3
- C-H: C=[C]COC(C#N)C=C + [H]; 109.9
- C-H: C=C[CH]OC(C#N)C=C + [H]; 83.7
- C-H: C=CCO[C](C#N)C=C + [H]; 75.6
- C-H: C=[C]C(C#N)OCC=C + [H]; 111.6
- C-H: [CH]=CC(C#N)OCC=C + [H]; 112.3

**CC(=O)Oc1coc(CN)n1**

- C-C: [CH3] + NCc1nc(O[C]=O)co1; 96.2
- C-O: C[C]=O + NCc1nc([O])co1; 70.4
- C-O: CC([O])=O + NCc1n[c]co1; 106.3
- C-C: CC(=O)Oc1co[c]n1 + [CH2]N; 105.8
- C-N: [CH2]c1nc(OC(C)=O)co1 + [NH2]; 73.0
- C-H: [CH2]C(=O)Oc1coc(CN)n1 + [H]; 98.1
- C-H: CC(=O)Oc1[c]oc(CN)n1 + [H]; 122.7
- C-H: CC(=O)Oc1coc([CH]N)n1 + [H]; 78.8
- N-H: CC(=O)Oc1coc(C[NH])n1 + [H]; 101.0

**CC(=O)Nc1nc([N+](=O)[O-])cs1**

- C-C: [CH3] + O=[C]Nc1nc([N+](=O)[O-])cs1; 92.2
- C-N: C[C]=O + [NH]c1nc([N+](=O)[O-])cs1; 84.1
- C-N: CC([NH])=O + O=[N+]([O-])c1cs[c]n1; 115.3
- C-H: [CH2]C(=O)Nc1nc([N+](=O)[O-])cs1 + [H]; 97.9
- N-H: CC(=O)[N]c1nc([N+](=O)[O-])cs1 + [H]; 98.7
- C-H: CC(=O)Nc1nc([N+](=O)[O-])[c]s1 + [H]; 120.8
- C-N: CC(=O)Nc1n[c]cs1 + O=[N+][O-]; 72.2

**C=C=Cc1ccncc1**

- C-C: [CH]=C=C + [c]1ccncc1; 95.4
- C-H: [CH]=C=Cc1ccncc1 + [H]; 85.0
- C-H: C=C=[C]c1ccncc1 + [H]; 87.5
- C-H: C=C=Cc1[c]cncc1 + [H]; 113.5
- C-H: C=C=Cc1c[c]ncc1 + [H]; 107.3

**Oc1ccco1**

- C-O: [OH] + [c]1ccco1; 118.0
- O-H: [O]c1ccco1 + [H]; 67.4
- C-H: Oc1[c]cco1 + [H]; 121.7
- C-H: Oc1c[c]co1 + [H]; 119.6

**O=C(O)c1cocc1Br**

- C-O: O=[C]c1cocc1Br + [OH]; 108.8
- C-C: O=[C]O + Brc1[c]coc1; 113.1
- C-Br: O=C(O)c1[c]coc1 + [Br]; 85.6
- O-H: [O]C(=O)c1cocc1Br + [H]; 110.3
- C-H: O=C(O)c1[c]occ1Br + [H]; 120.8
- C-H: O=C(O)c1co[c]c1Br + [H]; 122.3

**CC(=O)NC1CCCC(CO)O1**

- C-C: [CH3] + O=[C]NC1CCCC(CO)O1; 87.9
- C-N: C[C]=O + [NH]C1CCCC(CO)O1; 94.9
- C-N: CC([NH])=O + OCC1CCC[CH]O1; 96.2
- C-C: CC(=O)NC1CCC[CH]O1 + [CH2]O; 86.9
- C-O: [CH2]C1CCCC(NC(C)=O)O1 + [OH]; 95.9
- C-H: [CH2]C(=O)NC1CCCC(CO)O1 + [H]; 98.5
- N-H: CC(=O)[N]C1CCCC(CO)O1 + [H]; 108.2
- C-H: CC(=O)N[C]1CCCC(CO)O1 + [H]; 94.0
- C-H: CC(=O)NC1[CH]CCC(CO)O1 + [H]; 101.0
- C-H: CC(=O)NC1C[CH]CC(CO)O1 + [H]; 99.3
- C-H: CC(=O)NC1CC[CH]C(CO)O1 + [H]; 100.7
- C-H: CC(=O)NC1CCC[C](CO)O1 + [H]; 96.5
- C-H: CC(=O)NC1CCCC([CH]O)O1 + [H]; 94.4
- O-H: CC(=O)NC1CCCC(C[O])O1 + [H]; 106.7

**CC(=O)ON1CCN(c2ccccc2)CC1**

- C-C: [CH3] + O=[C]ON1CCN(c2ccccc2)CC1; 91.9
- C-O: C[C]=O + [O]N1CCN(c2ccccc2)CC1; 67.0
- N-O: CC([O])=O + c1ccc(N2CC[N]CC2)cc1; 55.1
- C-N: CC(=O)ON1CC[N]CC1 + [c]1ccccc1; 96.0
- C-H: [CH2]C(=O)ON1CCN(c2ccccc2)CC1 + [H]; 98.4
- C-H: CC(=O)ON1[CH]CN(c2ccccc2)CC1 + [H]; 96.5
- C-H: CC(=O)ON1C[CH]N(c2ccccc2)CC1 + [H]; 91.3
- C-H: CC(=O)ON1CCN(c2[c]cccc2)CC1 + [H]; 111.4
- C-H: CC(=O)ON1CCN(c2c[c]ccc2)CC1 + [H]; 112.2
- C-H: CC(=O)ON1CCN(c2cc[c]cc2)CC1 + [H]; 113.5